Effects of one substituent, calculated (isolated molecules, 298.15 K, machine-learned potential, ±1.9 kJ/mol):

Addition of hydrogen cyanide to the carbonyl group with C#N:

substituent	molecule	product	reaction enthalpy (kJ/mol)
cyclobutyl	Cc1ccc(CC(=O)C2CCC2)cc1	Cc1ccc(CC(O)(C#N)C2CCC2)cc1	-55
methyl	CC(=O)Cc1ccc(C)cc1	Cc1ccc(CC(C)(O)C#N)cc1	-53
hydroxymethyl	Cc1ccc(CC(=O)CO)cc1	Cc1ccc(CC(O)(C#N)CO)cc1	-51
cyanomethyl	Cc1ccc(CC(=O)CC#N)cc1	Cc1ccc(CC(O)(C#N)CC#N)cc1	-48
vinyl	C=CC(=O)Cc1ccc(C)cc1	C=CC(O)(C#N)Cc1ccc(C)cc1	-44

Bond dissociation enthalpy:

substituent	molecule	product	bond dissociation enthalpy (kJ/mol)
formyl	CCC(C)(C)C=O	[CH2]C + C[C](C)C=O	313
ethynyl	C#CC(C)(C)CC	C#C[C](C)C + [CH2]C	316
acetyl	CCC(C)(C)C(C)=O	[CH2]C + C[C](C)C(C)=O	319
methylsulfonyl	CCC(C)(C)S(C)(=O)=O	[CH2]C + C[C](C)S(C)(=O)=O	357
aminomethyl	CCC(C)(C)CN	[CH2]C + C[C](C)CN	358

substituent	molecule	product	bond dissociation enthalpy (kJ/mol)
mercapto	COCC(C)CS	COC[CH]CS + [CH3]	370
ethyl	CCCC(C)COC	CCC[CH]COC + [CH3]	372
dimethylamino	COCC(C)CN(C)C	COC[CH]CN(C)C + [CH3]	373
methoxycarbonyl	COCC(C)CC(=O)OC	COC[CH]CC(=O)OC + [CH3]	377
acetoxy	COCC(C)COC(C)=O	COC[CH]COC(C)=O + [CH3]	380